Geometry of C=CCCOC(=O)OCC(F)F, C7H10F2O3 (computed, gas phase, Å, at the energy minimum):

22
C7H10F2O3
O -2.011 -1.074 -0.386
H 3.106 1.669 0.613
C 1.320 -0.542 0.491
C -3.226 -0.336 -0.479
H 1.951 -1.373 0.793
C 1.964 0.251 -0.632
H 4.585 -0.135 -1.370
C 3.220 0.911 -0.155
F -5.035 0.508 0.695
O 0.095 -1.162 0.054
C 4.438 0.614 -0.603
H -3.271 0.321 1.609
H 1.111 0.091 1.350
C -0.966 -0.369 0.062
H -3.878 -0.916 -1.124
H 2.181 -0.415 -1.467
C -3.884 -0.190 0.872
F -4.217 -1.410 1.358
O -1.002 0.783 0.412
H 5.315 1.117 -0.224
H -3.047 0.651 -0.897
H 1.253 1.006 -0.971

Rotational constants (GHz): 3.313, 0.303, 0.294